Calculated tautomeric equilibria (isolated molecules, 298.15 K, from a machine-learned potential, ±1.5 kJ/mol)

| tautomer A | tautomer B | ΔH (A to B) (kJ/mol) | ΔG (A to B) (kJ/mol) |
| --- | --- | --- | --- |
| CC(=O)C(O)CC=O | CC(O)=C(O)CC=O | 32 | 32 |
| CC(=O)C(O)CC=O | CC(O)C(O)=CC=O | 3 | 6 |
| CC(=O)C(O)CC=O | CC(O)C(=O)CC=O | 9 | 7 |
| CC(=O)C(O)CC=O | C=C(O)C(O)CC=O | 47 | 48 |
| CC(=O)C(O)CCCl | CC(O)C(=O)CCCl | 7 | 6 |
| CC(=O)C(O)CCCl | CC(O)C(O)=CCCl | 53 | 53 |
| CC(=O)C(O)CCCl | C=C(O)C(O)CCCl | 55 | 56 |
| CC(=O)C(O)CCCl | CC(O)=C(O)CCCl | 54 | 53 |
| CC(=O)C(O)CO | CC(O)C(O)=CO | 46 | 45 |
| CC(=O)C(O)CO | C=C(O)C(O)CO | 56 | 59 |
| CC(=O)C(O)CO | CC(O)=C(O)CO | 44 | 43 |
| CC(=O)C(O)CO | CC(O)C(=O)CO | 10 | 9 |
| CC(=O)CC(C)O | CC(O)=CC(C)O | 44 | 47 |
| CC(=O)CC(C)O | C=C(O)CC(C)O | 52 | 56 |
| CC(=O)CC(O)B(O)O | CC(O)=CC(O)B(O)O | 54 | 56 |
| CC(=O)CC(O)B(O)O | C=C(O)CC(O)B(O)O | 57 | 59 |
| CC(=O)CC(O)C1CC1 | C=C(O)CC(O)C1CC1 | 47 | 50 |
| CC(=O)CC(O)C1CC1 | CC(O)=CC(O)C1CC1 | 41 | 43 |
| CC(=O)CC(O)C1CO1 | C=C(O)CC(O)C1CO1 | 46 | 51 |
| CC(=O)CC(O)C1CO1 | CC(O)=CC(O)C1CO1 | 39 | 42 |
| CC(=O)CC(O)CCO | C=C(O)CC(O)CCO | 57 | 63 |
| CC(=O)CC(O)CCO | CC(O)=CC(O)CCO | 42 | 45 |